Calculated conformers of FC(F)/C=C/C=C/C=C/C1CC1 (isolated molecules, atoms numbered as in the SMILES, hydrogens last, ±0.4 kJ/mol)

| conformer | shape | energy above the lowest (kJ/mol) |
| --- | --- | --- |
| 1 | F1-C2-C4-C5 -121°; C4-C5-C6-C7 -179°; C6-C7-C8-C9 -178°; C8-C9-C10-C11 18° | 0.0 |
| 2 | F1-C2-C4-C5 122°; C4-C5-C6-C7 -180°; C6-C7-C8-C9 29°; C8-C9-C10-C11 89° | 12.6 |
| 3 | F1-C2-C4-C5 124°; C4-C5-C6-C7 180°; C6-C7-C8-C9 29°; C8-C9-C10-C11 18° | 15.6 |
| 4 | F1-C2-C4-C5 6°; C4-C5-C6-C7 31°; C6-C7-C8-C9 -178°; C8-C9-C10-C11 91° | 16.0 |
| 5 | F1-C2-C4-C5 121°; C4-C5-C6-C7 -29°; C6-C7-C8-C9 27°; C8-C9-C10-C11 42° | 29.0 |